Calculated conformers of CCC(=S)OCC1CCC1 (isolated molecules, atoms numbered as in the SMILES, hydrogens last, from a machine-learned potential, ±0.1 kcal/mol)

| conformer | shape | ΔE (kcal/mol) |
| --- | --- | --- |
| 1 | C1-C2-C3-S4 -101°; C2-C3-O5-C6 -178°; C3-O5-C6-C7 180°; O5-C6-C7-C8 53° | 0.00 |
| 2 | C1-C2-C3-S4 100°; C2-C3-O5-C6 177°; C3-O5-C6-C7 -178°; O5-C6-C7-C8 174° | 0.01 |
| 3 | C1-C2-C3-S4 -99°; C2-C3-O5-C6 -178°; C3-O5-C6-C7 -180°; O5-C6-C7-C8 172° | 0.07 |
| 4 | C1-C2-C3-S4 -100°; C2-C3-O5-C6 -178°; C3-O5-C6-C7 178°; O5-C6-C7-C8 -72° | 0.33 |
| 5 | C1-C2-C3-S4 -103°; C2-C3-O5-C6 -180°; C3-O5-C6-C7 -86°; O5-C6-C7-C8 -64° | 0.53 |